Deprotonation enthalpies, computed (isolated molecules, 298.15 K, ±0.02 eV)

C=CCC(O)C(=O)CC(F)F

| ion formed | atom | deprotonation enthalpy (eV) |
| --- | --- | --- |
| C=CCC(O)C(=O)[CH-]C(F)F | C | 14.770 |
| C=CC[C-](O)C(=O)CC(F)F | C | 15.213 |
| C=CCC([O-])C(=O)CC(F)F | O | 15.440 |

OCCCO[SiH3]

| ion formed | atom | deprotonation enthalpy (eV) |
| --- | --- | --- |
| [O-]CCCO[SiH3] | O | 16.150 |

Cn1nnc(S)n1

| ion formed | atom | deprotonation enthalpy (eV) |
| --- | --- | --- |
| Cn1nnc([S-])n1 | S | 14.535 |

N#CCc1ccc(CC(=O)O)s1

| ion formed | atom | deprotonation enthalpy (eV) |
| --- | --- | --- |
| N#CCc1ccc(CC(=O)[O-])s1 | O | 14.386 |
| N#C[CH-]c1ccc(CC(=O)O)s1 | C | 14.786 |
| N#CCc1ccc([CH-]C(=O)O)s1 | C | 14.793 |